**Computed isomers (gas phase, 298.15 K)**

C9H12O (±0.02 eV)

| isomer | ΔH relative to the lowest isomer listed (eV) |
| --- | --- |
| CCCc1cccc(O)c1 | 0.000 |
| Cc1ccc(CCO)cc1 | 0.117 |
| Cc1ccccc1CCO | 0.136 |
| CCc1ccc(C2CC2)o1 | 1.444 |
| C#C[C@@H]1CCC(=O)[C@@H](C)C1 | 1.595 |
| CCc1cocc1C1CC1 | 1.635 |
| C=CC/C=C/C=C/C(C)=O | 1.681 |
| C=C/C=C/[C@@H](C=O)C(=C)C | 2.020 |
| CC(=O)[C@@H]1C=C(C2CC2)C1 | 2.445 |
| C=C[C@@H]1C[C@@H]1/C=C/[C@H]1CO1 | 3.417 |
| CC#C[C@@H](O)/C=C/C1CC1 | 3.425 |
| C#CCCO/C=C/CC=C | 3.526 |

C12H21BrF5NOSi (±0.013 eV)

| isomer | ΔH relative to the lowest isomer listed (eV) |
| --- | --- |
| C[C@@H]1[C@@H](Br)[C@H](C(F)F)[C@@H](OC(F)(F)F)[C@@H]1CN[Si](C)(C)C | 0.000 |
| C[C@@H]1[C@H](Br)[C@@H](C(F)F)[C@H](OC(F)(F)F)[C@@H]1CN[Si](C)(C)C | 0.094 |
| C[C@@H]1[C@@H](Br)[C@@H](C(F)F)[C@H](OC(F)(F)F)[C@@H]1CN[Si](C)(C)C | 0.112 |
| C[C@@H]1[C@@H](Br)[C@H](C(F)F)[C@H](OC(F)(F)F)[C@@H]1CN[Si](C)(C)C | 0.168 |

C6H14O2Si (±0.018 eV)

| isomer | ΔH relative to the lowest isomer listed (eV) |
| --- | --- |
| C[C@@H](C(=O)O)[Si](C)(C)C | 0.000 |
| C[Si](C)(C)CCC(=O)O | 0.099 |
| C[Si](C)(C)CCOC=O | 0.701 |
| C[Si](C)(C)C[C@@H](O)C=O | 1.059 |

C3H7BN2O3 (±0.008 eV)

| isomer | ΔH relative to the lowest isomer listed (eV) |
| --- | --- |
| NC(=O)C/N=C/B(O)O | 0.000 |
| NC(=O)C/N=C\B(O)O | 0.089 |

C9H7ClN4O2 (±0.03 eV)

| isomer | ΔH relative to the lowest isomer listed (eV) |
| --- | --- |
| CC(=O)c1cc(Cl)c(NC#N)nc1C(N)=O | 0.000 |
| NC(=O)c1ncoc1C#C/N=N/C1(Cl)CC1 | 4.191 |

C8H14OSi (±0.009 eV)

| isomer | ΔH relative to the lowest isomer listed (eV) |
| --- | --- |
| C=CC(C=C)OC/C=C/[SiH3] | 0.000 |
| C=CC(C=C)OC/C=C\[SiH3] | 0.045 |

C12H13F (±0.01 eV)

| isomer | ΔH relative to the lowest isomer listed (eV) |
| --- | --- |
| C=CC/C=C(/C)c1ccc(F)cc1 | 0.000 |
| C=CC/C=C(\C)c1ccc(F)cc1 | 0.029 |

C7H10N4OS (±0.02 eV)

| isomer | ΔH relative to the lowest isomer listed (eV) |
| --- | --- |
| O=C(Nc1ncns1)NC1CCC1 | 0.000 |
| CC(=O)N[C@@H]1NCCc2nnsc21 | 0.450 |
| CC1(NC(=O)c2nnsn2)CCC1 | 1.180 |
| C1C[C@@]2(Sc3nnn[nH]3)COC[C@@H]12 | 2.561 |